## Geometry (computed, isolated molecules, Å, at the energy minimum)

21
C9H6F3NO2
F 3.138 -0.363 -0.072
N -0.906 1.177 -0.901
C -0.759 2.502 -0.878
C 0.344 3.138 -0.325
C -1.636 -2.769 -0.157
C 0.070 0.434 -0.381
O -1.306 -1.430 -0.030
C -0.119 -1.048 -0.534
H 2.208 2.811 0.700
F 3.009 0.832 1.706
C -2.780 -3.202 0.354
C 1.344 2.359 0.236
H -3.454 -2.533 0.867
H -3.040 -4.242 0.255
H -1.565 3.074 -1.316
H 0.411 4.215 -0.324
C 1.215 0.977 0.207
O 0.683 -1.770 -1.058
F 1.766 -0.911 1.500
C 2.287 0.121 0.830
H -0.909 -3.371 -0.677

Structure: C=COC(=O)c1ncccc1C(F)(F)F